Conformers (calculated, gas phase, atoms numbered as in the SMILES, hydrogens last, ±0.4 kJ/mol)

**Cl[C@@H]1CSCS1**

| conformer | shape | ΔE (kJ/mol) |
| --- | --- | --- |
| 1 | differs in other angles | 0.00 |
| 2 | differs in other angles | 3.92 |

**CC/N=C/CCN**

| conformer | shape | ΔE (kJ/mol) |
| --- | --- | --- |
| 1 | C1-C2-N3-C4 119°; N3-C4-C5-C6 1°; C4-C5-C6-N7 67°; C5-C6-N7-H18 -72° | 0.00 |
| 2 | C1-C2-N3-C4 120°; N3-C4-C5-C6 0°; C4-C5-C6-N7 180°; C5-C6-N7-H18 58° | 8.64 |

**CC/N=C\CCN**

| conformer | shape | ΔE (kJ/mol) |
| --- | --- | --- |
| 1 | C1-C2-N3-C4 91°; N3-C4-C5-C6 108°; C4-C5-C6-N7 -67°; C5-C6-N7-H18 -178° | 0.00 |
| 2 | C1-C2-N3-C4 -178°; N3-C4-C5-C6 110°; C4-C5-C6-N7 -65°; C5-C6-N7-H18 66° | 0.67 |
| 3 | C1-C2-N3-C4 93°; N3-C4-C5-C6 110°; C4-C5-C6-N7 -65°; C5-C6-N7-H18 -61° | 1.82 |
| 4 | C1-C2-N3-C4 -97°; N3-C4-C5-C6 127°; C4-C5-C6-N7 -64°; C5-C6-N7-H18 56° | 2.50 |
| 5 | C1-C2-N3-C4 96°; N3-C4-C5-C6 97°; C4-C5-C6-N7 175°; C5-C6-N7-H18 66° | 4.03 |

**COC[C@@H](N)CN**

| conformer | shape | ΔE (kJ/mol) |
| --- | --- | --- |
| 1 | C1-O2-C3-C4 -177°; O2-C3-C4-N5 63°; C3-C4-N5-H14 -166°; C3-C4-C6-N7 -58°; C4-C6-N7-H18 -172° | 0.00 |
| 2 | C1-O2-C3-C4 -177°; O2-C3-C4-N5 62°; C3-C4-N5-H14 -164°; C3-C4-C6-N7 -174°; C4-C6-N7-H18 -166° | 1.39 |
| 3 | C1-O2-C3-C4 -177°; O2-C3-C4-N5 58°; C3-C4-N5-H14 -62°; C3-C4-C6-N7 -72°; C4-C6-N7-H18 164° | 3.62 |
| 4 | C1-O2-C3-C4 -178°; O2-C3-C4-N5 60°; C3-C4-N5-H14 -45°; C3-C4-C6-N7 -65°; C4-C6-N7-H18 84° | 3.91 |
| 5 | C1-O2-C3-C4 179°; O2-C3-C4-N5 -61°; C3-C4-N5-H14 56°; C3-C4-C6-N7 65°; C4-C6-N7-H18 -168° | 5.01 |

**N#C[C@@H](C[C@@H]1CO1)[C@@H]1CO1**

| conformer | shape | ΔE (kJ/mol) |
| --- | --- | --- |
| 1 | C2-C3-C4-C5 62°; C3-C4-C5-C6 146°; C2-C3-C8-C9 147° | 0.00 |
| 2 | C2-C3-C4-C5 -177°; C3-C4-C5-C6 130°; C2-C3-C8-C9 145° | 0.44 |
| 3 | C2-C3-C4-C5 -160°; C3-C4-C5-C6 137°; C2-C3-C8-C9 -73° | 2.66 |
| 4 | C2-C3-C4-C5 -68°; C3-C4-C5-C6 -93°; C2-C3-C8-C9 -103° | 3.41 |
| 5 | C2-C3-C4-C5 -58°; C3-C4-C5-C6 -90°; C2-C3-C8-C9 148° | 4.48 |

**N#C[C@@H](C[C@@H]1CO1)[C@H]1CO1**

| conformer | shape | ΔE (kJ/mol) |
| --- | --- | --- |
| 1 | C2-C3-C4-C5 56°; C3-C4-C5-C6 145°; C2-C3-C8-C9 92° | 0.00 |
| 2 | C2-C3-C4-C5 63°; C3-C4-C5-C6 147°; C2-C3-C8-C9 -21° | 0.84 |
| 3 | C2-C3-C4-C5 -170°; C3-C4-C5-C6 140°; C2-C3-C8-C9 91° | 1.56 |
| 4 | C2-C3-C4-C5 -174°; C3-C4-C5-C6 -95°; C2-C3-C8-C9 87° | 3.74 |
| 5 | C2-C3-C4-C5 62°; C3-C4-C5-C6 -88°; C2-C3-C8-C9 97° | 4.28 |